# Electron affinities of radicals, calculated (isolated molecules, 298.15 K, machine-learned potential, ±0.5 kcal/mol)

radical: anion, electron affinity (kcal/mol)
- [N-]=[N+]=CC1CCCC1C[NH]: [N-]=[N+]=CC1CCCC1C[NH-], 26.5
- COC(=O)[C]1CC(F)C(=O)O1: COC(=O)[C-]1CC(F)C(=O)O1, 46.8
- COC(=O)C1C[C](F)C(=O)O1: COC(=O)C1C[C-](F)C(=O)O1, 45.8
- COC(=O)N1CCC(C[O])CC1=O: COC(=O)N1CCC(C[O-])CC1=O, 56.3
- COC(=O)N1CCC(CO)[CH]C1=O: COC(=O)N1CCC(CO)[CH-]C1=O, 52.4
- O=[N+]([O-])OCC[S]: O=[N+]([O-])OCC[S-], 60.8